Bond lengths and angles (calculated, gas phase, atoms numbered as in the SMILES, hydrogens last):

**O=CC(=O)CCCO**

| bond | length (Å) |
| --- | --- |
| O1=C2 | 1.205 |
| C2-C3 | 1.523 |
| C3=O4 | 1.210 |
| C3-C5 | 1.505 |
| C5-C6 | 1.532 |
| C6-C7 | 1.511 |
| C7-O8 | 1.425 |
| C2-H9 | 1.102 |
| C5-H10 | 1.090 |
| C5-H11 | 1.089 |
| C6-H12 | 1.090 |
| C6-H13 | 1.091 |
| C7-H14 | 1.092 |
| C7-H15 | 1.094 |
| O8-H16 | 0.958 |

| angle | value (degrees) |
| --- | --- |
| O1-C2-C3 | 123.4 |
| C2-C3-O4 | 117.7 |
| C2-C3-C5 | 118.6 |
| O4-C3-C5 | 123.7 |
| C3-C5-C6 | 111.2 |
| C5-C6-C7 | 112.6 |
| C6-C7-O8 | 107.5 |

**C[S@](=O)/C=C/C=C\C=C/C=O**

| bond | length (Å) |
| --- | --- |
| C1-S2 | 1.799 |
| S2=O3 | 1.480 |
| S2-C4 | 1.772 |
| C4=C5 | 1.339 |
| C5-C6 | 1.447 |
| C6=C7 | 1.352 |
| C7-C8 | 1.447 |
| C8=C9 | 1.351 |
| C9-C10 | 1.465 |
| C10=O11 | 1.214 |
| C1-H12 | 1.089 |
| C1-H13 | 1.087 |
| C1-H14 | 1.087 |
| C4-H15 | 1.084 |
| C5-H16 | 1.083 |
| C6-H17 | 1.084 |
| C7-H18 | 1.081 |
| C8-H19 | 1.082 |
| C9-H20 | 1.082 |
| C10-H21 | 1.101 |

| angle | value (degrees) |
| --- | --- |
| C1-S2-O3 | 107.0 |
| C1-S2-C4 | 96.2 |
| O3-S2-C4 | 107.1 |
| S2-C4-C5 | 119.0 |
| C4-C5-C6 | 122.8 |
| C5-C6-C7 | 125.9 |
| C6-C7-C8 | 124.7 |
| C7-C8-C9 | 126.2 |
| C8-C9-C10 | 125.2 |
| C9-C10-O11 | 122.6 |

**C[S@](=O)/C=C/C=C\C=C\C=O**

| bond | length (Å) |
| --- | --- |
| C1-S2 | 1.800 |
| S2=O3 | 1.480 |
| S2-C4 | 1.772 |
| C4=C5 | 1.339 |
| C5-C6 | 1.447 |
| C6=C7 | 1.352 |
| C7-C8 | 1.445 |
| C8=C9 | 1.346 |
| C9-C10 | 1.464 |
| C10=O11 | 1.212 |
| C1-H12 | 1.089 |
| C1-H13 | 1.087 |
| C1-H14 | 1.088 |
| C4-H15 | 1.084 |
| C5-H16 | 1.084 |
| C6-H17 | 1.083 |
| C7-H18 | 1.083 |
| C8-H19 | 1.084 |
| C9-H20 | 1.083 |
| C10-H21 | 1.105 |

| angle | value (degrees) |
| --- | --- |
| C1-S2-O3 | 106.9 |
| C1-S2-C4 | 96.1 |
| O3-S2-C4 | 107.1 |
| S2-C4-C5 | 118.9 |
| C4-C5-C6 | 123.2 |
| C5-C6-C7 | 125.4 |
| C6-C7-C8 | 125.6 |
| C7-C8-C9 | 123.3 |
| C8-C9-C10 | 120.5 |
| C9-C10-O11 | 123.9 |

**C=C[C@H]1CCC[C@@H](C(N)=O)O1**

| bond | length (Å) |
| --- | --- |
| C1=C2 | 1.331 |
| C2-C3 | 1.492 |
| C3-C4 | 1.524 |
| C4-C5 | 1.525 |
| C5-C6 | 1.523 |
| C6-C7 | 1.520 |
| C7-C8 | 1.520 |
| C8-N9 | 1.349 |
| C8=O10 | 1.217 |
| C7-O11 | 1.420 |
| O11-C3 | 1.429 |
| C1-H12 | 1.082 |
| C1-H13 | 1.080 |
| C2-H14 | 1.084 |
| C3-H15 | 1.099 |
| C4-H16 | 1.091 |
| C4-H17 | 1.093 |
| C5-H18 | 1.090 |
| C5-H19 | 1.094 |
| C6-H20 | 1.088 |
| C6-H21 | 1.093 |
| C7-H22 | 1.098 |
| N9-H23 | 1.003 |
| N9-H24 | 1.003 |

| angle | value (degrees) |
| --- | --- |
| C1-C2-C3 | 123.8 |
| C2-C3-C4 | 112.1 |
| C2-C3-O11 | 107.0 |
| C4-C3-O11 | 110.3 |
| C3-C4-C5 | 110.8 |
| C4-C5-C6 | 110.1 |
| C5-C6-C7 | 109.3 |
| C6-C7-C8 | 111.0 |
| C6-C7-O11 | 111.3 |
| C8-C7-O11 | 109.5 |
| C7-C8-N9 | 115.4 |
| C7-C8-O10 | 120.3 |
| N9-C8-O10 | 124.2 |
| C7-O11-C3 | 112.3 |

**CC(=O)C/C=C/C=N/CC(C)=O**

| bond | length (Å) |
| --- | --- |
| C1-C2 | 1.506 |
| C2=O3 | 1.210 |
| C2-C4 | 1.520 |
| C4-C5 | 1.490 |
| C5=C6 | 1.337 |
| C6-C7 | 1.454 |
| C7=N8 | 1.275 |
| N8-C9 | 1.446 |
| C9-C10 | 1.523 |
| C10-C11 | 1.502 |
| C10=O12 | 1.210 |
| C1-H13 | 1.089 |
| C1-H14 | 1.091 |
| C1-H15 | 1.085 |
| C4-H16 | 1.091 |
| C4-H17 | 1.096 |
| C5-H18 | 1.084 |
| C6-H19 | 1.083 |
| C7-H20 | 1.096 |
| C9-H21 | 1.095 |
| C9-H22 | 1.094 |
| C11-H23 | 1.089 |
| C11-H24 | 1.090 |
| C11-H25 | 1.085 |

| angle | value (degrees) |
| --- | --- |
| C1-C2-O3 | 122.3 |
| C1-C2-C4 | 115.8 |
| O3-C2-C4 | 121.9 |
| C2-C4-C5 | 113.4 |
| C4-C5-C6 | 123.8 |
| C5-C6-C7 | 122.0 |
| C6-C7-N8 | 121.4 |
| C7-N8-C9 | 116.6 |
| N8-C9-C10 | 112.4 |
| C9-C10-C11 | 117.6 |
| C9-C10-O12 | 119.6 |
| C11-C10-O12 | 122.8 |

**CC(=O)C/C=C/C=N\CC(C)=O**

| bond | length (Å) |
| --- | --- |
| C1-C2 | 1.504 |
| C2=O3 | 1.210 |
| C2-C4 | 1.527 |
| C4-C5 | 1.497 |
| C5=C6 | 1.340 |
| C6-C7 | 1.460 |
| C7=N8 | 1.280 |
| N8-C9 | 1.464 |
| C9-C10 | 1.523 |
| C10-C11 | 1.501 |
| C10=O12 | 1.213 |
| C1-H13 | 1.091 |
| C1-H14 | 1.091 |
| C1-H15 | 1.085 |
| C4-H16 | 1.088 |
| C4-H17 | 1.090 |
| C5-H18 | 1.085 |
| C6-H19 | 1.082 |
| C7-H20 | 1.089 |
| C9-H21 | 1.089 |
| C9-H22 | 1.090 |
| C11-H23 | 1.091 |
| C11-H24 | 1.089 |
| C11-H25 | 1.085 |

| angle | value (degrees) |
| --- | --- |
| C1-C2-O3 | 123.1 |
| C1-C2-C4 | 116.2 |
| O3-C2-C4 | 120.7 |
| C2-C4-C5 | 108.1 |
| C4-C5-C6 | 123.6 |
| C5-C6-C7 | 121.1 |
| C6-C7-N8 | 128.4 |
| C7-N8-C9 | 117.5 |
| N8-C9-C10 | 108.5 |
| C9-C10-C11 | 116.2 |
| C9-C10-O12 | 120.9 |
| C11-C10-O12 | 122.9 |